**Conformers (calculated, isolated molecules, atoms numbered as in the SMILES, hydrogens last, machine-learned potential, ±0.4 kJ/mol)**

CC(C)(C)[C@H]1COC(=O)[C@H]1OC(F)(F)F

conformer: shape | energy above the lowest (kJ/mol)
1: C1-C2-C5-C6 -48°; C8-C10-O11-C12 -95°; C10-O11-C12-F13 61° | 0.0
2: C1-C2-C5-C6 173°; C8-C10-O11-C12 -74°; C10-O11-C12-F13 -135° | 9.7

CC(C)(C)[C@H]1COC(=O)[C@@H]1OC(F)(F)F

1: C1-C2-C5-C6 51°; C8-C10-O11-C12 104°; C10-O11-C12-F13 -57° | 0.0
2: C1-C2-C5-C6 64°; C8-C10-O11-C12 148°; C10-O11-C12-F13 -63° | 3.3
3: C1-C2-C5-C6 54°; C8-C10-O11-C12 -69°; C10-O11-C12-F13 155° | 9.7
4: C1-C2-C5-C6 -57°; C8-C10-O11-C12 -64°; C10-O11-C12-F13 -76° | 14.4